Conformers of CO[C@@H]1C(=O)NC(=O)[C@H]1c1ccccc1 (computed, gas phase, atoms numbered as in the SMILES, hydrogens last, from a machine-learned potential, ±0.1 kcal/mol)

conformer,shape,ΔE (kcal/mol)
1,C1-O2-C3-C4 -81°; C7-C9-C10-C11 29°,0.00
2,C1-O2-C3-C4 -80°; C7-C9-C10-C11 41°,0.04
3,C1-O2-C3-C4 -167°; C7-C9-C10-C11 61°,1.62
4,C1-O2-C3-C4 51°; C7-C9-C10-C11 27°,2.25